**Computed proton affinities (isolated molecules, 298.15 K, ±2 kJ/mol)**

N#CN1CCOC(C(=O)O)C1:

ion formed	atom	proton affinity (kJ/mol)
[NH+]#CN1CCOC(C(=O)O)C1	N	857.3
N#CN1CCOC(C(O)=[OH+])C1	O	794.5
N#C[NH+]1CCOC(C(=O)O)C1	N	794.4
N#CN1CC[OH+]C(C(=O)O)C1	O	773.9
N#CN1CCOC(C(=O)[OH2+])C1	O	711.5

c1nc2c([nH]1)OCCC2:

ion formed	atom	proton affinity (kJ/mol)
c1[nH]c2c([nH+]1)CCCO2	N	971.6
c1nc2c([nH]1)[OH+]CCC2	O	760.0

CCC(=O)CC1CC1:

ion formed	atom	proton affinity (kJ/mol)
CCC(=[OH+])CC1CC1	O	859.7

C=Cc1nscc1C:

ion formed	atom	proton affinity (kJ/mol)
C=Cc1[nH+]scc1C	N	908.3

N=C(CC(F)F)C(F)F:

ion formed	atom	proton affinity (kJ/mol)
[NH2+]=C(CC(F)F)C(F)F	N	867.2

N#CC1CCCCSC1:

ion formed	atom	proton affinity (kJ/mol)
N#CC1CCCC[SH+]C1	S	817.3
[NH+]#CC1CCCCSC1	N	812.5

Nc1cccc(C(=O)CC2CC2)c1:

ion formed	atom	proton affinity (kJ/mol)
Nc1cccc(C(=[OH+])CC2CC2)c1	O	903.3
[NH3+]c1cccc(C(=O)CC2CC2)c1	N	873.9

CCC(C)(C)C12CCCCC1C(S(C)(=O)=O)CC2:

ion formed	atom	proton affinity (kJ/mol)
CCC(C)(C)C12CCCCC1C(S(C)(=O)=[OH+])CC2	O	845.1